Computed conformers of C#CCCC(=O)/C=C(\O)COC (isolated molecules, atoms numbered as in the SMILES, hydrogens last, machine-learned potential, ±0.1 kcal/mol):

conformer	shape	ΔE (kcal/mol)
1	C2-C3-C4-C5 180°; C3-C4-C5-O6 0°; C4-C5-C7-C8 -180°; C7-C8-O9-H19 0°; C7-C8-C10-O11 0°; hydrogen bond O9-H···O6 1.66 Å	0.00
2	C2-C3-C4-C5 -69°; C3-C4-C5-O6 -25°; C4-C5-C7-C8 178°; C7-C8-O9-H19 0°; C7-C8-C10-O11 2°; hydrogen bond O9-H···O6 1.65 Å	0.73
3	C2-C3-C4-C5 68°; C3-C4-C5-O6 52°; C4-C5-C7-C8 -180°; C7-C8-O9-H19 0°; C7-C8-C10-O11 0°; hydrogen bond O9-H···O6 1.63 Å	0.90
4	C2-C3-C4-C5 -66°; C3-C4-C5-O6 -70°; C4-C5-C7-C8 -177°; C7-C8-O9-H19 0°; C7-C8-C10-O11 -14°; hydrogen bond O9-H···O6 1.64 Å	0.90
5	C2-C3-C4-C5 -70°; C3-C4-C5-O6 -29°; C4-C5-C7-C8 178°; C7-C8-O9-H19 1°; C7-C8-C10-O11 14°; hydrogen bond O9-H···O6 1.65 Å	1.01